# Geometry, calculated (gas phase, Å, at the energy minimum)

29
C14H14O
C 0.2312 0.1430 2.2712
H 1.7474 -0.9387 -0.5477
H 0.5830 0.2716 4.3810
H 1.7384 3.6872 2.0737
C 0.2667 -1.8273 -1.8510
C -2.0863 -0.8809 -1.5131
C 0.6822 -1.1677 -0.5214
C -1.2412 -2.0892 -1.8213
H 0.7548 -2.7951 -1.9617
C 0.6683 0.7759 3.4286
H -0.1908 -0.8514 2.3406
C 0.6052 -0.9849 -2.9979
H 0.0355 0.7937 -1.0619
H -1.9582 -0.1609 -2.3251
H -3.1294 -1.1856 -1.4740
H -1.8176 -0.9338 0.6264
C 0.3315 0.7749 1.0297
C 0.8690 -0.2807 -3.9403
H 0.5209 -1.8915 0.2814
H 1.5556 2.5457 4.2644
C 1.2138 2.0542 3.3646
C -1.6239 -0.2424 -0.1978
C 0.8794 2.0555 0.9795
C -0.1311 0.0966 -0.2352
C 1.3178 2.6934 2.1356
H 1.1098 0.3242 -4.7791
H 0.9628 2.5566 0.0235
O -1.6896 -3.2010 -1.9730
H -2.2052 0.6582 0.0001
SMILES: C#C[C@H]1C[C@H](c2ccccc2)CCC1=O

29
C14H14O
C -0.1641 -1.6916 -2.1814
C -1.7724 0.2349 -1.7559
C -1.0751 0.4730 -0.4012
H -1.1586 1.5276 -0.1399
H -1.6080 -0.0904 0.3682
H 2.5155 1.6815 -0.0076
C 0.6683 -0.2531 2.0578
C 1.0904 0.3412 0.8664
C 0.5086 -1.4245 -0.8327
H -0.1471 -2.7468 -2.4439
H 0.3616 -1.1316 -2.9605
H 0.0365 -2.0419 -0.0644
H 0.8917 0.6414 -1.2153
O -2.5312 -1.9601 -2.4047
C 2.8272 1.4900 2.1063
H -5.3274 1.3296 -1.6248
C 0.3940 0.0492 -0.4393
H 1.5578 -1.7174 -0.8751
C 2.3975 0.8938 3.2851
H 0.9730 -0.4475 4.1692
H -1.2404 0.8250 -2.5105
C -4.3136 1.0180 -1.6650
C 2.1762 1.2136 0.9081
H 3.6675 2.1700 2.1171
C -1.6022 -1.2304 -2.1591
C -3.1672 0.6536 -1.7250
H -0.1728 -0.9344 2.0532
C 1.3147 0.0203 3.2567
H 2.8997 1.1069 4.2178
SMILES: C#C[C@H]1C[C@@H](c2ccccc2)CCC1=O

46
C15H23N5O2S
H -0.8240 2.6114 4.2739
H -2.4974 1.8331 -6.2111
H -0.0895 1.9903 -5.5465
H -1.9170 -0.5939 -1.0073
C 1.4859 -2.7859 2.1140
C 2.3280 -1.6393 1.5888
H 2.2548 -0.8089 2.2977
H -4.0964 0.7617 -4.6465
H -0.8355 2.0129 0.5744
H 2.4683 -0.2431 -0.0272
H 4.8023 -1.6788 -1.8169
H 0.5355 1.9448 3.3689
N 0.3330 0.5044 1.2090
N 3.0527 -2.2956 -1.5903
O 4.1052 -1.4245 -1.2086
H 0.5895 1.0477 -3.3170
C -2.1531 1.4472 -5.2629
C -3.0493 0.8467 -4.3874
H -1.5229 0.5857 3.0109
H -2.6584 3.1197 1.7414
S -0.7683 -1.9162 0.7628
C -0.4328 1.0181 -3.6632
N 0.1107 -0.0969 -1.0856
H 1.1857 -2.7597 -1.1337
N -2.6976 0.3445 -3.2023
C -0.4401 2.4191 3.2720
C 2.0127 -2.1102 -0.8767
N -0.9096 1.1821 1.1532
H -3.4380 1.5342 1.7834
H -0.5567 -3.1937 2.7073
H -0.0353 -1.5314 3.0036
C -0.8161 1.5332 -4.8901
H 1.5504 -3.6302 1.4256
H 1.9165 -3.1030 3.0657
H 4.0822 -1.7500 0.7233
C -2.7540 2.1938 2.3132
H 1.1079 1.1332 1.0191
H -0.3134 3.3811 2.7698
C -1.0785 -0.1427 -1.5372
C 0.3937 -0.5943 0.2510
H -3.1829 2.4466 3.2814
C 1.8462 -1.1068 0.2271
O 3.6721 -2.0829 1.5284
C -1.3979 1.5343 2.4847
C -1.4082 0.4342 -2.8538
C 0.0394 -2.3720 2.3135
SMILES: CC(C)NN[C@]1(/N=C/c2ccccn2)SCC[C@@H](O)[C@H]1/C=N\O